## Computed vibrations of C[Si](C)(C)[C@H]1CCCN[C@@H](OCc2cc3cccnc3cn2)C1, C18H27N3OSi (isolated molecules, harmonic)

Harmonic vibrations (cm^-1): 12, 22, 28, 32, 64, 87, 92, 117, 140, 144, 150, 160, 166, 174, 177, 193, 200, 212, 221, 247, 269, 283, 296, 313, 358, 366, 413, 420, 466, 470, 479, 514, 518, 536, 555, 614, 626, 647, 674, 676, 696, 698, 721, 742, 761, 767, 786, 787, 796, 797, 819, 850, 860, 860, 872, 880, 896, 915, 931, 955, 969, 973, 978, 1002, 1040, 1045, 1047, 1051, 1062, 1084, 1105, 1128, 1132, 1147, 1164, 1180, 1202, 1208, 1239, 1248, 1256, 1263, 1267, 1286, 1287, 1288, 1295, 1313, 1331, 1345, 1353, 1368, 1370, 1380, 1385, 1393, 1404, 1408, 1425, 1459, 1460, 1461, 1462, 1470, 1472, 1478, 1483, 1492, 1495, 1497, 1504, 1508, 1515, 1519, 1607, 1641, 1668, 2973, 2980, 2992, 3006, 3010, 3023, 3025, 3026, 3026, 3036, 3060, 3060, 3063, 3078, 3090, 3105, 3106, 3108, 3110, 3112, 3113, 3166, 3173, 3184, 3207, 3208, 3540
Zero-point energy: 11.575 eV
Entropy at 298.15 K (vibrations below 60 cm^-1 counted as 60): 678.6 J/(mol K)
Rotational constants (GHz): 0.473, 0.089, 0.078